# Bond lengths and angles of CN(CC(F)(F)F)c1ncncc1N(O)/C=C\c1cscn1 (calculated, gas phase, atoms numbered as in the SMILES, hydrogens last)

| bond | length (Å) |
| --- | --- |
| C1-N2 | 1.460 |
| N2-C3 | 1.445 |
| C3-C4 | 1.517 |
| C4-F5 | 1.335 |
| C4-F6 | 1.339 |
| C4-F7 | 1.339 |
| N2-C8 | 1.390 |
| C8:N9 | 1.332 |
| N9:C10 | 1.333 |
| C10:N11 | 1.324 |
| N11:C12 | 1.340 |
| C12:C13 | 1.385 |
| C13-N14 | 1.409 |
| N14-O15 | 1.411 |
| N14-C16 | 1.398 |
| C16=C17 | 1.346 |
| C17-C18 | 1.453 |
| C18:C19 | 1.373 |
| C19:S20 | 1.705 |
| S20:C21 | 1.710 |
| C21:N22 | 1.302 |
| C13:C8 | 1.415 |
| N22:C18 | 1.383 |
| C1-H23 | 1.086 |
| C1-H24 | 1.088 |
| C1-H25 | 1.089 |
| C3-H26 | 1.087 |
| C3-H27 | 1.089 |
| C10-H28 | 1.082 |
| C12-H29 | 1.079 |
| O15-H30 | 0.979 |
| C16-H31 | 1.082 |
| C17-H32 | 1.081 |
| C19-H33 | 1.076 |
| C21-H34 | 1.078 |

| angle | value (degrees) |
| --- | --- |
| C1-N2-C3 | 115.7 |
| C1-N2-C8 | 116.2 |
| C3-N2-C8 | 119.5 |
| N2-C3-C4 | 114.4 |
| C3-C4-F5 | 111.8 |
| C3-C4-F6 | 109.9 |
| C3-C4-F7 | 112.7 |
| F5-C4-F6 | 107.8 |
| F5-C4-F7 | 107.2 |
| F6-C4-F7 | 107.1 |
| N2-C8-N9 | 116.7 |
| N2-C8-C13 | 123.4 |
| N9-C8-C13 | 119.8 |
| C8-N9-C10 | 117.8 |